# Conformers, computed (isolated molecules, atoms numbered as in the SMILES, hydrogens last, from a machine-learned potential, ±0.1 kcal/mol)

## CC(C)CC(=O)C[C@@H](O)CF

| conformer | shape | ΔE (kcal/mol) |
| --- | --- | --- |
| 1 | C1-C2-C4-C5 69°; C2-C4-C5-O6 14°; C4-C5-C7-C8 177°; C5-C7-C8-O9 62°; C7-C8-O9-H24 -64°; hydrogen bond O9-H···O6 2.10 Å | 0.00 |
| 2 | C1-C2-C4-C5 -168°; C2-C4-C5-O6 13°; C4-C5-C7-C8 -159°; C5-C7-C8-O9 -60°; C7-C8-O9-H24 52°; hydrogen bond O9-H···O6 2.01 Å | 0.17 |
| 3 | C1-C2-C4-C5 -172°; C2-C4-C5-O6 -101°; C4-C5-C7-C8 -155°; C5-C7-C8-O9 -60°; C7-C8-O9-H24 50°; hydrogen bond O9-H···O6 1.99 Å | 0.35 |
| 4 | C1-C2-C4-C5 167°; C2-C4-C5-O6 -3°; C4-C5-C7-C8 -139°; C5-C7-C8-O9 -63°; C7-C8-O9-H24 45°; hydrogen bond O9-H···O6 1.98 Å | 0.60 |
| 5 | C1-C2-C4-C5 -59°; C2-C4-C5-O6 120°; C4-C5-C7-C8 -161°; C5-C7-C8-O9 -60°; C7-C8-O9-H24 52°; hydrogen bond O9-H···O6 1.99 Å | 0.66 |

## CC(C)CC(=O)C[C@@H](O)P(C)C

| conformer | shape | ΔE (kcal/mol) |
| --- | --- | --- |
| 1 | C1-C2-C4-C5 69°; C2-C4-C5-O6 11°; C4-C5-C7-C8 -144°; C5-C7-C8-O9 -60°; C7-C8-O9-H25 45°; hydrogen bond O9-H···O6 1.95 Å | 0.00 |
| 2 | C1-C2-C4-C5 -68°; C2-C4-C5-O6 77°; C4-C5-C7-C8 170°; C5-C7-C8-O9 62°; C7-C8-O9-H25 -61°; hydrogen bond O9-H···O6 2.05 Å | 0.01 |
| 3 | C1-C2-C4-C5 -58°; C2-C4-C5-O6 108°; C4-C5-C7-C8 175°; C5-C7-C8-O9 60°; C7-C8-O9-H25 -63°; hydrogen bond O9-H···O6 2.06 Å | 0.40 |
| 4 | C1-C2-C4-C5 67°; C2-C4-C5-O6 19°; C4-C5-C7-C8 -179°; C5-C7-C8-O9 61°; C7-C8-O9-H25 -66°; hydrogen bond O9-H···O6 2.11 Å | 1.51 |
| 5 | C1-C2-C4-C5 169°; C2-C4-C5-O6 -20°; C4-C5-C7-C8 56°; C5-C7-C8-O9 49°; C7-C8-O9-H25 50° | 1.96 |

## CC(C)CC(=O)C[C@@H](O)c1ccccc1

| conformer | shape | ΔE (kcal/mol) |
| --- | --- | --- |
| 1 | C1-C2-C4-C5 -68°; C2-C4-C5-O6 -17°; C4-C5-C7-C8 168°; C5-C7-C8-O9 62°; C7-C8-O9-H28 -60°; hydrogen bond O9-H···O6 2.04 Å | 0.00 |
| 2 | C1-C2-C4-C5 -168°; C2-C4-C5-O6 16°; C4-C5-C7-C8 179°; C5-C7-C8-O9 60°; C7-C8-O9-H28 -64°; hydrogen bond O9-H···O6 2.08 Å | 0.18 |
| 3 | C1-C2-C4-C5 -172°; C2-C4-C5-O6 51°; C4-C5-C7-C8 179°; C5-C7-C8-O9 60°; C7-C8-O9-H28 -63°; hydrogen bond O9-H···O6 2.08 Å | 0.51 |
| 4 | C1-C2-C4-C5 -178°; C2-C4-C5-O6 121°; C4-C5-C7-C8 177°; C5-C7-C8-O9 61°; C7-C8-O9-H28 -64°; hydrogen bond O9-H···O6 2.08 Å | 0.64 |
| 5 | C1-C2-C4-C5 70°; C2-C4-C5-O6 5°; C4-C5-C7-C8 113°; C5-C7-C8-O9 178°; C7-C8-O9-H28 178° | 1.22 |

## CC(C)CC(=O)C[C@@H](O)c1ccco1

| conformer | shape | ΔE (kcal/mol) |
| --- | --- | --- |
| 1 | C1-C2-C4-C5 168°; C2-C4-C5-O6 -16°; C4-C5-C7-C8 164°; C5-C7-C8-O9 64°; C7-C8-O9-H27 -61°; hydrogen bond O9-H···O6 2.06 Å | 0.00 |
| 2 | C1-C2-C4-C5 65°; C2-C4-C5-O6 51°; C4-C5-C7-C8 179°; C5-C7-C8-O9 61°; C7-C8-O9-H27 -64°; hydrogen bond O9-H···O6 2.10 Å | 1.21 |
| 3 | C1-C2-C4-C5 -167°; C2-C4-C5-O6 7°; C4-C5-C7-C8 -128°; C5-C7-C8-O9 -60°; C7-C8-O9-H27 40°; hydrogen bond O9-H···O6 1.95 Å | 1.33 |
| 4 | C1-C2-C4-C5 -168°; C2-C4-C5-O6 8°; C4-C5-C7-C8 108°; C5-C7-C8-O9 175°; C7-C8-O9-H27 74° | 1.80 |
| 5 | C1-C2-C4-C5 -176°; C2-C4-C5-O6 69°; C4-C5-C7-C8 159°; C5-C7-C8-O9 165°; C7-C8-O9-H27 77° | 2.35 |

## C[C@@H](O)CC(=O)COc1ccccc1

| conformer | shape | ΔE (kcal/mol) |
| --- | --- | --- |
| 1 | C1-C2-O3-H19 -174°; C1-C2-C4-C5 -180°; C2-C4-C5-O6 4°; C4-C5-C7-O8 26°; C5-C7-O8-C9 72°; hydrogen bond O3-H···O6 2.12 Å | 0.00 |
| 2 | C1-C2-O3-H19 -174°; C1-C2-C4-C5 -180°; C2-C4-C5-O6 3°; C4-C5-C7-O8 4°; C5-C7-O8-C9 -178°; hydrogen bond O3-H···O6 2.12 Å | 0.73 |
| 3 | C1-C2-O3-H19 -55°; C1-C2-C4-C5 71°; C2-C4-C5-O6 10°; C4-C5-C7-O8 27°; C5-C7-O8-C9 72° | 2.62 |
| 4 | C1-C2-O3-H19 167°; C1-C2-C4-C5 -68°; C2-C4-C5-O6 96°; C4-C5-C7-O8 -13°; C5-C7-O8-C9 179° | 2.82 |

## C[C@@H](O)CC(=O)C[S@@](C)=O

| conformer | shape | ΔE (kcal/mol) |
| --- | --- | --- |
| 1 | C1-C2-O3-H15 -146°; C1-C2-C4-C5 173°; C2-C4-C5-O6 -109°; C4-C5-C7-S8 -111°; C5-C7-S8-C9 -62°; hydrogen bond O3-H···O10 1.82 Å | 0.00 |
| 2 | C1-C2-O3-H15 -170°; C1-C2-C4-C5 -177°; C2-C4-C5-O6 -2°; C4-C5-C7-S8 -73°; C5-C7-S8-C9 -45°; hydrogen bond O3-H···O6 2.13 Å | 1.03 |
| 3 | C1-C2-O3-H15 76°; C1-C2-C4-C5 179°; C2-C4-C5-O6 -110°; C4-C5-C7-S8 50°; C5-C7-S8-C9 177°; hydrogen bond O3-H···O10 1.90 Å | 1.35 |
| 4 | C1-C2-O3-H15 -174°; C1-C2-C4-C5 179°; C2-C4-C5-O6 6°; C4-C5-C7-S8 87°; C5-C7-S8-C9 -176°; hydrogen bond O3-H···O6 2.14 Å | 1.98 |
| 5 | C1-C2-O3-H15 -53°; C1-C2-C4-C5 -175°; C2-C4-C5-O6 149°; C4-C5-C7-S8 -73°; C5-C7-S8-C9 -57° | 2.71 |